# Computed conformers (isolated molecules, atoms numbered as in the SMILES, hydrogens last, ±0.1 kcal/mol)

## CSC/N=C\CF

conformer	shape	relative energy (kcal/mol)
1	C1-S2-C3-N4 -63°; S2-C3-N4-C5 -71°; N4-C5-C6-F7 -157°	0.00
2	C1-S2-C3-N4 64°; S2-C3-N4-C5 81°; N4-C5-C6-F7 175°	0.03
3	C1-S2-C3-N4 178°; S2-C3-N4-C5 74°; N4-C5-C6-F7 152°	2.06
4	C1-S2-C3-N4 -65°; S2-C3-N4-C5 -129°; N4-C5-C6-F7 -57°	2.07
5	C1-S2-C3-N4 61°; S2-C3-N4-C5 86°; N4-C5-C6-F7 93°	2.30

## NC(=O)c1cc(CO)ccn1

conformer	shape	relative energy (kcal/mol)
1	H12-N1-C2-O3 -179°; N1-C2-C4-C5 179°; C5-C6-C7-O8 157°; C6-C7-O8-H17 -69°	0.00
2	H12-N1-C2-O3 0°; N1-C2-C4-C5 -179°; C5-C6-C7-O8 -180°; C6-C7-O8-H17 -180°	0.06